Distorted molecules, calculated positions (bohr) and forces (hartree/bohr, ±0.00018). Atoms in the order of the SMILES, hydrogens last

# CC(=O)OCSSCC#N

Energy above the relaxed shape: 0.0371 hartree

atom x y z Fx Fy Fz
C1 -1.262 0.409 -5.029 0.0392 -0.0648 -0.0093
C2 -0.430 -0.879 -2.674 -0.0280 -0.0197 0.0698
O3 1.622 -1.082 -1.686 -0.0150 0.0042 -0.0265
O4 -2.621 -1.872 -1.272 0.0218 0.0271 -0.0406
C5 -2.103 -3.032 1.077 -0.0649 0.0418 -0.0025
S6 -2.115 -0.707 3.761 -0.0054 -0.0146 -0.0151
S7 1.423 -0.886 5.067 0.0058 0.0103 0.0032
C8 3.090 1.662 3.332 -0.0130 -0.0561 -0.0495
C9 1.923 4.047 3.343 -0.0557 0.1109 0.0154
N10 0.923 6.092 3.512 0.0411 -0.0853 -0.0101
H11 0.456 1.112 -5.836 0.0018 0.0098 -0.0105
H12 -2.104 -1.073 -6.230 0.0056 0.0070 0.0013
H13 -2.641 1.692 -4.691 -0.0375 0.0434 0.0131
H14 -3.730 -4.290 1.332 0.0107 0.0005 0.0047
H15 -0.398 -3.827 0.850 0.0625 -0.0369 0.0108
H16 3.293 0.885 1.300 -0.0013 0.0174 0.0325
H17 4.855 1.653 4.206 0.0325 0.0050 0.0134

# OCC1C=COC=C1

Energy above the relaxed shape: 0.0365 hartree

atom x y z Fx Fy Fz
O1 2.178 -1.600 -3.165 -0.0703 -0.0270 0.0020
C2 2.924 -1.573 -0.645 0.0142 0.0538 -0.0028
C3 1.231 -0.151 1.162 -0.0714 -0.0383 -0.0266
C4 0.717 2.368 0.338 -0.0076 0.0686 -0.0170
C5 -1.548 3.291 -0.369 -0.0085 0.0124 -0.0130
O6 -3.746 1.880 -0.435 -0.0139 -0.0003 -0.0022
C7 -3.654 -0.561 0.483 0.0299 0.0288 -0.0038
C8 -1.456 -1.447 1.316 0.0193 -0.0651 0.0258
H9 0.325 -2.284 -3.061 0.0545 0.0216 -0.0107
H10 4.692 -0.517 -0.607 0.0062 -0.0063 -0.0007
H11 3.135 -3.310 0.171 0.0123 -0.0545 0.0131
H12 2.010 -0.236 2.953 0.0210 -0.0011 0.0378
H13 2.289 3.713 0.185 -0.0063 -0.0049 0.0015
H14 -2.006 5.280 -1.140 0.0150 -0.0383 0.0173
H15 -5.411 -1.582 0.485 -0.0032 0.0049 -0.0005
H16 -1.615 -3.510 2.189 0.0088 0.0457 -0.0201